Isomers of C15H25N5O2S (computed, isolated molecules, 298.15 K, ±4 kJ/mol)

{"isomer": "C[C@@H]1OS[C@H](N(C)[C@@]23CCNC[C@@H]2c2nonc2C3)[C@H]1N(C)C", "enthalpy_above_the_lowest_of_these_kj_per_mol": 417.8}
{"isomer": "CC(C)N(C[C@@H]1CCCS[C@H]1NO)[C@@H]1COc2nncnc2C1", "enthalpy_above_the_lowest_of_these_kj_per_mol": 306.5}
{"isomer": "CN[C@@]1(NC(=O)Nc2cc[nH]c2)CC[C@@H]2SC[C@@H](NO)C[C@]21C", "enthalpy_above_the_lowest_of_these_kj_per_mol": 103.5}
{"isomer": "NCN1[C@@H](CO[C@@]23NCCC[C@H]2CCc2snnc23)CC[C@@H]1O", "enthalpy_above_the_lowest_of_these_kj_per_mol": 78.5}
{"isomer": "COC(=O)N1[C@@H](CNc2nnc[nH]2)S[C@@H]2CCC[C@@]21C(C)(C)C", "enthalpy_above_the_lowest_of_these_kj_per_mol": 0.0}